Isomers, computed (isolated molecules, 298.15 K, from a machine-learned potential, ±1 kJ/mol)

C8H10O

isomer,relative enthalpy (kJ/mol)
CC#C[C@H](C=O)/C=C/C,0
CC#C[C@H](C=O)/C=C\C,4

C10H17F3N2O2S

isomer,relative enthalpy (kJ/mol)
NS(=O)(=O)[C@]12CCC[C@H](F)[C@@H]1N[C@H](C(F)F)CC2,0
NS(=O)(=O)[C@]12CCC[C@H](F)[C@H]1N[C@@H](C(F)F)CC2,5
NS(=O)(=O)[C@]12CCC[C@H](F)[C@H]1N[C@H](C(F)F)CC2,9
NS(=O)(=O)[C@]12CCC[C@H](F)[C@@H]1N[C@@H](C(F)F)CC2,13